**Isomers (computed, isolated molecules, 298.15 K)**

**C13H14O (±0.6 kcal/mol)**

isomer: enthalpy above the lowest of these (kcal/mol)
- C#CC[C@@H]1CC[C@H]1Oc1ccccc1: 57.0
- Cc1ccc([C@@H]2C=C([C@H]3CO3)C2)cc1: 53.2
- C=C[C@@H]1C=C(c2ccc(OC)cc2)C1: 48.0
- C#CC[C@@H](O)/C=C/c1ccc(C)cc1: 44.1
- C#CC[C@@H](C=O)CCc1ccccc1: 39.4
- C=C/C=C/C=C/c1ccc(OC)cc1: 33.5
- CO/C=C/C=C/C=C/c1ccccc1: 33.0
- C1=C(Oc2ccccc2)[C@@H]2CC[C@H]1C2: 20.1
- O=C[C@@H]1CCC=C1Cc1ccccc1: 8.7
- CCc1cocc1Cc1ccccc1: 6.9
- C=Cc1ccc2cc(C(C)C)oc2c1: 5.2
- Cc1cc(Cc2ccccc2)c(C)o1: 0.0

**C14H17FN2O2 (±0.8 kcal/mol)**

- COc1ccc(N(C)CCCO)c2cncc(F)c12: 49.2
- CC(=O)Nc1ccnc(F)c1C(=O)C1CCCCC1: 0.0

**C17H17N (±0.8 kcal/mol)**

- C#Cc1cccc(Cc2ccccc2)c1N(C)C: 52.9
- CC(C)(C)c1cccc2ccc3ccncc3c12: 4.8
- CC(C)c1cc(C#N)cc(Cc2ccccc2)c1: 1.9
- CC(C)(C)c1ccc(C#N)c(-c2ccccc2)c1: 0.0

**C8H15NO (±0.5 kcal/mol)**

- COCC=C=CCN(C)C: 27.3
- CN(C)/C=C(\CO)C1CC1: 10.5
- NC/C(=C\CCO)C1CC1: 0.0

**C14H23N2O2P (±0.8 kcal/mol)**

- C[C@@H](c1ncon1)[C@@H](C[C@]12CCO[C@H]1CC2)P(C)C: 23.9
- CP(C)c1ccnc(COC2CCCOCCC2)n1: 0.0

**C7H9ClO (±0.4 kcal/mol)**

- C#CC[C@@H](Cl)C[C@H]1CO1: 56.5
- CC#C[C@@H](Cl)C[C@H]1CO1: 55.8
- C#C[C@@H]1CCC[C@@H](Cl)O1: 33.2
- CC#CC[C@@H](Cl)C(C)=O: 26.6
- CC[C@@H](Cl)c1ccco1: 2.4
- C[C@@H](Cl)Cc1ccco1: 0.0

**C8H14FNOS2 (±0.2 kcal/mol)**

- C[C@@H]1C[C@@]2(O)S[C@H](C)[C@]2(F)[C@@H](N)S1: 6.4
- C[C@@H]1C[C@@]2(O)S[C@@H](C)[C@]2(F)[C@@H](N)S1: 6.2
- C[C@@H]1C[C@@]2(O)S[C@@H](C)[C@@]2(F)[C@@H](N)S1: 3.2
- C[C@@H]1C[C@@]2(O)S[C@H](C)[C@@]2(F)[C@@H](N)S1: 0.0

**C10H17NO (±0.2 kcal/mol)**

- CC(=O)C/C=C(/C1CC1)N(C)C: 1.4
- CC(=O)C/C=C(\C1CC1)N(C)C: 0.0